## Effects of one substituent, calculated (isolated molecules, 298.15 K, ±0.03 eV)

### Addition of hydrogen cyanide to the carbonyl group with C#N

substituent	molecule	product	reaction enthalpy (eV)
aminomethyl	NCCC(=O)c1cccc([N+](=O)[O-])c1	N#CC(O)(CCN)c1cccc([N+](=O)[O-])c1	-0.510
methoxy	COCC(=O)c1cccc([N+](=O)[O-])c1	COCC(O)(C#N)c1cccc([N+](=O)[O-])c1	-0.502
acetamido	CC(=O)NCC(=O)c1cccc([N+](=O)[O-])c1	CC(=O)NCC(O)(C#N)c1cccc([N+](=O)[O-])c1	-0.492
methoxycarbonyl	COC(=O)CC(=O)c1cccc([N+](=O)[O-])c1	COC(=O)CC(O)(C#N)c1cccc([N+](=O)[O-])c1	-0.487
dimethylamino	CN(C)CC(=O)c1cccc([N+](=O)[O-])c1	CN(C)CC(O)(C#N)c1cccc([N+](=O)[O-])c1	-0.483
carboxy	O=C(O)CC(=O)c1cccc([N+](=O)[O-])c1	N#CC(O)(CC(=O)O)c1cccc([N+](=O)[O-])c1	-0.473
mercapto	O=C(CS)c1cccc([N+](=O)[O-])c1	N#CC(O)(CS)c1cccc([N+](=O)[O-])c1	-0.465
chloro	O=C(CCl)c1cccc([N+](=O)[O-])c1	N#CC(O)(CCl)c1cccc([N+](=O)[O-])c1	-0.447
nitro	O=C(C[N+](=O)[O-])c1cccc([N+](=O)[O-])c1	N#CC(O)(C[N+](=O)[O-])c1cccc([N+](=O)[O-])c1	-0.444
methylsulfonyl	CS(=O)(=O)CC(=O)c1cccc([N+](=O)[O-])c1	CS(=O)(=O)CC(O)(C#N)c1cccc([N+](=O)[O-])c1	-0.428
bromo	O=C(CBr)c1cccc([N+](=O)[O-])c1	N#CC(O)(CBr)c1cccc([N+](=O)[O-])c1	-0.417
vinyl	C=CCC(=O)c1cccc([N+](=O)[O-])c1	C=CCC(O)(C#N)c1cccc([N+](=O)[O-])c1	-0.415
cyclopropyl	O=C(CC1CC1)c1cccc([N+](=O)[O-])c1	N#CC(O)(CC1CC1)c1cccc([N+](=O)[O-])c1	-0.409
methylthio	CSCC(=O)c1cccc([N+](=O)[O-])c1	CSCC(O)(C#N)c1cccc([N+](=O)[O-])c1	-0.405
phenyl	O=C(Cc1ccccc1)c1cccc([N+](=O)[O-])c1	N#CC(O)(Cc1ccccc1)c1cccc([N+](=O)[O-])c1	-0.404
ethynyl	C#CCC(=O)c1cccc([N+](=O)[O-])c1	C#CCC(O)(C#N)c1cccc([N+](=O)[O-])c1	-0.401
hydroxy	O=C(CO)c1cccc([N+](=O)[O-])c1	N#CC(O)(CO)c1cccc([N+](=O)[O-])c1	-0.378
cyano	N#CCC(=O)c1cccc([N+](=O)[O-])c1	N#CCC(O)(C#N)c1cccc([N+](=O)[O-])c1	-0.369
methyl	CCC(=O)c1cccc([N+](=O)[O-])c1	CCC(O)(C#N)c1cccc([N+](=O)[O-])c1	-0.345
ethyl	CCCC(=O)c1cccc([N+](=O)[O-])c1	CCCC(O)(C#N)c1cccc([N+](=O)[O-])c1	-0.336

### Bond dissociation enthalpy

substituent	molecule	product	bond dissociation enthalpy (eV)
methylthio	CSc1cccc(S(=O)(=O)NCS(C)(=O)=O)c1	CSc1cccc([S](=O)=O)c1 + CS(=O)(=O)C[NH]	3.209
formyl	CS(=O)(=O)CNS(=O)(=O)c1cccc(C=O)c1	CS(=O)(=O)C[NH] + O=Cc1cccc([S](=O)=O)c1	3.211
H	CS(=O)(=O)CNS(=O)(=O)c1ccccc1	CS(=O)(=O)C[NH] + O=[S](=O)c1ccccc1	3.211
hydroxy	CS(=O)(=O)CNS(=O)(=O)c1cccc(O)c1	CS(=O)(=O)C[NH] + O=[S](=O)c1cccc(O)c1	3.211
acetyl	CC(=O)c1cccc(S(=O)(=O)NCS(C)(=O)=O)c1	CC(=O)c1cccc([S](=O)=O)c1 + CS(=O)(=O)C[NH]	3.212
methyl	Cc1cccc(S(=O)(=O)NCS(C)(=O)=O)c1	Cc1cccc([S](=O)=O)c1 + CS(=O)(=O)C[NH]	3.215
fluoro	CS(=O)(=O)CNS(=O)(=O)c1cccc(F)c1	CS(=O)(=O)C[NH] + O=[S](=O)c1cccc(F)c1	3.217
chloro	CS(=O)(=O)CNS(=O)(=O)c1cccc(Cl)c1	CS(=O)(=O)C[NH] + O=[S](=O)c1cccc(Cl)c1	3.217
methoxy	COc1cccc(S(=O)(=O)NCS(C)(=O)=O)c1	COc1cccc([S](=O)=O)c1 + CS(=O)(=O)C[NH]	3.217
vinyl	C=Cc1cccc(S(=O)(=O)NCS(C)(=O)=O)c1	C=Cc1cccc([S](=O)=O)c1 + CS(=O)(=O)C[NH]	3.217
cyclopropyl	CS(=O)(=O)CNS(=O)(=O)c1cccc(C2CC2)c1	CS(=O)(=O)C[NH] + O=[S](=O)c1cccc(C2CC2)c1	3.218
ethyl	CCc1cccc(S(=O)(=O)NCS(C)(=O)=O)c1	CCc1cccc([S](=O)=O)c1 + CS(=O)(=O)C[NH]	3.218
aminomethyl	CS(=O)(=O)CNS(=O)(=O)c1cccc(CN)c1	CS(=O)(=O)C[NH] + NCc1cccc([S](=O)=O)c1	3.221
carboxy	CS(=O)(=O)CNS(=O)(=O)c1cccc(C(=O)O)c1	CS(=O)(=O)C[NH] + O=C(O)c1cccc([S](=O)=O)c1	3.221
amino	CS(=O)(=O)CNS(=O)(=O)c1cccc(N)c1	CS(=O)(=O)C[NH] + Nc1cccc([S](=O)=O)c1	3.221
ethynyl	C#Cc1cccc(S(=O)(=O)NCS(C)(=O)=O)c1	C#Cc1cccc([S](=O)=O)c1 + CS(=O)(=O)C[NH]	3.222
dimethylamino	CN(C)c1cccc(S(=O)(=O)NCS(C)(=O)=O)c1	CN(C)c1cccc([S](=O)=O)c1 + CS(=O)(=O)C[NH]	3.223
hydroxymethyl	CS(=O)(=O)CNS(=O)(=O)c1cccc(CO)c1	CS(=O)(=O)C[NH] + O=[S](=O)c1cccc(CO)c1	3.227
cyano	CS(=O)(=O)CNS(=O)(=O)c1cccc(C#N)c1	CS(=O)(=O)C[NH] + N#Cc1cccc([S](=O)=O)c1	3.229
carbamoyl	CS(=O)(=O)CNS(=O)(=O)c1cccc(C(N)=O)c1	CS(=O)(=O)C[NH] + NC(=O)c1cccc([S](=O)=O)c1	3.302

substituent	molecule	product	bond dissociation enthalpy (eV)
ethynyl	C#CCc1cccc(C(F)F)c1	C#CCc1cc[c]c(C(F)F)c1 + [H]	4.896
amino	NCc1cccc(C(F)F)c1	NCc1cc[c]c(C(F)F)c1 + [H]	4.906
hydroxy	OCc1cccc(C(F)F)c1	OCc1cc[c]c(C(F)F)c1 + [H]	4.915
H	Cc1cccc(C(F)F)c1	Cc1cc[c]c(C(F)F)c1 + [H]	4.917
4-pyridyl	FC(F)c1cccc(Cc2ccncc2)c1	FC(F)c1[c]ccc(Cc2ccncc2)c1 + [H]	4.927
chloro	FC(F)c1cccc(CCl)c1	FC(F)c1[c]ccc(CCl)c1 + [H]	4.928
4-fluorophenyl	Fc1ccc(Cc2cccc(C(F)F)c2)cc1	Fc1ccc(Cc2cc[c]c(C(F)F)c2)cc1 + [H]	4.935